Bond dissociation enthalpy by substituent, computed (isolated molecules, 298.15 K, machine-learned potential, ±2 kJ/mol)

| substituent | molecule | product | bond dissociation enthalpy (kJ/mol) |
| --- | --- | --- | --- |
| vinyl | C=CCC(=S)OCc1ccco1 | [CH2]C=C + S=[C]OCc1ccco1 | 309.4 |
| isopropenyl | C=C(C)CC(=S)OCc1ccco1 | [CH2]C(=C)C + S=[C]OCc1ccco1 | 317.6 |
| phenyl | S=C(Cc1ccccc1)OCc1ccco1 | S=[C]OCc1ccco1 + [CH2]c1ccccc1 | 322.9 |
| 4-chlorophenyl | S=C(Cc1ccc(Cl)cc1)OCc1ccco1 | S=[C]OCc1ccco1 + [CH2]c1ccc(Cl)cc1 | 322.9 |
| 4-fluorophenyl | Fc1ccc(CC(=S)OCc2ccco2)cc1 | [CH2]c1ccc(F)cc1 + S=[C]OCc1ccco1 | 324.0 |
| chloro | S=C(CCl)OCc1ccco1 | S=[C]OCc1ccco1 + [CH2]Cl | 350.8 |
| carbamoyl | NC(=O)CC(=S)OCc1ccco1 | [CH2]C(N)=O + S=[C]OCc1ccco1 | 357.6 |
| H | CC(=S)OCc1ccco1 | [CH3] + S=[C]OCc1ccco1 | 374.9 |